Isomers of C11H10F3NOS (calculated, isolated molecules, 298.15 K, machine-learned potential, ±0.3 kcal/mol)

isomer,ΔH relative to the lowest isomer listed (kcal/mol)
CS/C=N/C(=O)Cc1ccc(C(F)(F)F)cc1,0.0
CS/C=N\C(=O)Cc1ccc(C(F)(F)F)cc1,2.7